Computed reaction enthalpies from bond strengths (gas phase, 298.15 K, bond dissociation enthalpies in kcal/mol, machine-learned potential, ±0.5 kcal/mol)

COc1cc(S(C)(=O)=O)[nH]n1 + hydrogen ([H][H]) → CS(=O)(=O)c1ccn[nH]1 + methanol (CO): ΔH -10.1 kcal/mol
  broken: C-O in COc1cc(S(C)(=O)=O)[nH]n1 108.6, H-H in hydrogen ([H][H]) 104.1
  formed: C-H in CS(=O)(=O)c1ccn[nH]1 118.1, O-H in methanol (CO) 104.7

COc1cc(SC)[nH]n1 + hydrogen sulfide (S) → methanethiol (CS) + CSc1cc(O)n[nH]1: ΔH -6.1 kcal/mol
  broken: C-O in COc1cc(SC)[nH]n1 64.0, S-H in hydrogen sulfide (S) 90.9
  formed: C-S in methanethiol (CS) 74.4, O-H in CSc1cc(O)n[nH]1 86.6